**Bonds broken and formed, computed (gas phase, 298.15 K, bond dissociation enthalpies in kJ/mol, ±1.9 kJ/mol)**

CC(CC#N)=NO + methane (C) -> acetonitrile (CC#N) + CC(C)=NO; broken C-C in CC(CC#N)=NO 444.2, C-H in methane (C) 438.0; formed C-C in acetonitrile (CC#N) 511.7, C-H in CC(C)=NO 371.6; ΔH 882.2 - 883.3 = -1.1 kJ/mol

O=C(O)CC(=O)S + methane (C) -> CC(=O)CC(=O)O + hydrogen sulfide (S); broken C-S in O=C(O)CC(=O)S 308.8, C-H in methane (C) 438.0; formed C-C in CC(=O)CC(=O)O 359.8, S-H in hydrogen sulfide (S) 380.5; ΔH 746.8 - 740.3 = 6.5 kJ/mol